Proton affinities (computed, gas phase, 298.15 K, ±2 kJ/mol):

**CC(=O)OCC(=O)NCC#N**

| ion formed | atom | proton affinity (kJ/mol) |
| --- | --- | --- |
| CC(=O)OCC(=[OH+])NCC#N | O | 861.1 |

**Nc1ccnc(-c2ccccc2)n1**

| ion formed | atom | proton affinity (kJ/mol) |
| --- | --- | --- |
| Nc1cc[nH+]c(-c2ccccc2)n1 | N | 972.6 |
| Nc1ccnc(-c2ccccc2)[nH+]1 | N | 936.1 |
| [NH3+]c1ccnc(-c2ccccc2)n1 | N | 843.9 |